# Reaction enthalpies from bond strengths, calculated (gas phase, 298.15 K, bond dissociation enthalpies in kcal/mol, from a machine-learned potential, ±0.5 kcal/mol)

CSCCC(Cl)C(F)F + N -> NC(F)F + CSCCCCl
Broken: C-C in CSCCC(Cl)C(F)F 91.6, N-H in N 107.2
Formed: C-N in NC(F)F 100.1, C-H in CSCCCCl 98.0
ΔH = 198.8 - 198.1 = 0.7 kcal/mol

N#Cc1ccc(C2C=C(CCl)C2)cc1 + C -> Cc1ccc(C2C=C(CCl)C2)cc1 + C#N
Broken: C-C in N#Cc1ccc(C2C=C(CCl)C2)cc1 134.4, C-H in C 104.7
Formed: C-C in Cc1ccc(C2C=C(CCl)C2)cc1 103.3, C-H in C#N 126.3
ΔH = 239.1 - 229.6 = 9.5 kcal/mol

C=CNC(C)=O + ClCl -> C=CNCl + CC(=O)Cl
Broken: N-C in C=CNC(C)=O 82.9, Cl-Cl in ClCl 57.8
Formed: N-Cl in C=CNCl 44.8, C-Cl in CC(=O)Cl 84.2
ΔH = 140.7 - 129.0 = 11.7 kcal/mol